Bond dissociation enthalpies, computed (isolated molecules, 298.15 K, ±0.4 kcal/mol)

CC(=N)OCC(F)(F)F:

bond	radicals formed	bond dissociation enthalpy (kcal/mol)
C-C	[CH3] + N=[C]OCC(F)(F)F	97.3
C-O	C[C]=N + [O]CC(F)(F)F	99.0
C-O	CC(=N)[O] + [CH2]C(F)(F)F	79.6
C-C	[CH2]OC(C)=N + F[C](F)F	97.2
C-F	CC(=N)OC[C](F)F + [F]	127.2
C-H	[CH2]C(=N)OCC(F)(F)F + [H]	96.4
N-H	CC(=[N])OCC(F)(F)F + [H]	99.6
C-H	CC(=N)O[CH]C(F)(F)F + [H]	99.5

CC(=N)OCC=O:

bond	radicals formed	bond dissociation enthalpy (kcal/mol)
C-C	[CH3] + N=[C]OCC=O	96.7
C-O	C[C]=N + [O]CC=O	98.6
C-O	CC(=N)[O] + [CH2]C=O	71.4
C-C	[CH2]OC(C)=N + [CH]=O	81.3
C-H	[CH2]C(=N)OCC=O + [H]	96.3
N-H	CC(=[N])OCC=O + [H]	99.6
C-H	CC(=N)O[CH]C=O + [H]	88.1
C-H	CC(=N)OC[C]=O + [H]	89.4

CC(=N)OCCC#N:

bond	radicals formed	bond dissociation enthalpy (kcal/mol)
C-C	[CH3] + N#CCCO[C]=N	96.6
C-O	C[C]=N + N#CCC[O]	98.9
C-O	CC(=N)[O] + [CH2]CC#N	81.1
C-C	[CH2]OC(C)=N + [CH2]C#N	82.7
C-C	[CH2]COC(C)=N + [C]#N	121.3
C-H	[CH2]C(=N)OCCC#N + [H]	96.5
N-H	CC(=[N])OCCC#N + [H]	99.3
C-H	CC(=N)O[CH]CC#N + [H]	99.1
C-H	CC(=N)OC[CH]C#N + [H]	94.4

CC(=N)OCCC(C)=O:

bond	radicals formed	bond dissociation enthalpy (kcal/mol)
C-C	[CH3] + CC(=O)CCO[C]=N	95.2
C-O	C[C]=N + CC(=O)CC[O]	98.2
C-O	CC(=N)[O] + [CH2]CC(C)=O	79.9
C-C	[CH2]OC(C)=N + [CH2]C(C)=O	83.6
C-C	[CH2]COC(C)=N + C[C]=O	84.0
C-C	CC(=N)OCC[C]=O + [CH3]	84.8
C-H	[CH2]C(=N)OCCC(C)=O + [H]	96.3
N-H	CC(=[N])OCCC(C)=O + [H]	98.3
C-H	CC(=N)O[CH]CC(C)=O + [H]	98.5
C-H	CC(=N)OC[CH]C(C)=O + [H]	93.4
C-H	[CH2]C(=O)CCOC(C)=N + [H]	96.5

CC(=N)OCCCO:

bond	radicals formed	bond dissociation enthalpy (kcal/mol)
C-C	[CH3] + N=[C]OCCCO	93.2
C-O	C[C]=N + [O]CCCO	98.3
C-O	CC(=N)[O] + [CH2]CCO	81.5
C-C	[CH2]OC(C)=N + [CH2]CO	90.5
C-C	[CH2]COC(C)=N + [CH2]O	88.2
C-O	[CH2]CCOC(C)=N + [OH]	95.4
C-H	[CH2]C(=N)OCCCO + [H]	93.7
N-H	CC(=[N])OCCCO + [H]	97.1
C-H	CC(=N)O[CH]CCO + [H]	96.7
C-H	CC(=N)OC[CH]CO + [H]	97.9
C-H	CC(=N)OCC[CH]O + [H]	94.8
O-H	CC(=N)OCCC[O] + [H]	105.6

CC(=N)OCCN:

bond	radicals formed	bond dissociation enthalpy (kcal/mol)
C-C	[CH3] + N=[C]OCCN	94.2
C-O	C[C]=N + NCC[O]	97.2
C-O	CC(=N)[O] + [CH2]CN	80.4
C-C	[CH2]OC(C)=N + [CH2]N	81.9
C-N	[CH2]COC(C)=N + [NH2]	86.1
C-H	[CH2]C(=N)OCCN + [H]	95.5
N-H	CC(=[N])OCCN + [H]	97.4
C-H	CC(=N)O[CH]CN + [H]	98.3
C-H	CC(=N)OC[CH]N + [H]	88.6
N-H	CC(=N)OCC[NH] + [H]	100.1

CC(=N)OCCO:

bond	radicals formed	bond dissociation enthalpy (kcal/mol)
C-C	[CH3] + N=[C]OCCO	96.4
C-O	C[C]=N + [O]CCO	99.2
C-O	CC(=N)[O] + [CH2]CO	82.3
C-C	[CH2]OC(C)=N + [CH2]O	88.3
C-O	[CH2]COC(C)=N + [OH]	96.7
C-H	[CH2]C(=N)OCCO + [H]	96.7
N-H	CC(=[N])OCCO + [H]	99.4
C-H	CC(=N)O[CH]CO + [H]	99.7
C-H	CC(=N)OC[CH]O + [H]	90.7
O-H	CC(=N)OCC[O] + [H]	107.6

CC(=N)OCF:

bond	radicals formed	bond dissociation enthalpy (kcal/mol)
C-C	[CH3] + N=[C]OCF	95.9
C-O	C[C]=N + [O]CF	92.3
C-O	CC(=N)[O] + [CH2]F	84.3
C-F	[CH2]OC(C)=N + [F]	114.4
C-H	[CH2]C(=N)OCF + [H]	96.3
N-H	CC(=[N])OCF + [H]	98.1
C-H	CC(=N)O[CH]F + [H]	100.2